Calculated proton affinities (gas phase, 298.15 K, ±0.6 kcal/mol):

COC(=O)CC(=O)OC(C)C:

ion formed	atom	proton affinity (kcal/mol)
COC(=O)CC(=[OH+])OC(C)C	O	214.0
COC(=[OH+])CC(=O)OC(C)C	O	213.6

COC(=O)CC(C)OC(=O)CC(C)(C)C:

ion formed	atom	proton affinity (kcal/mol)
COC(=O)CC(C)OC(=[OH+])CC(C)(C)C	O	216.2